Calculated heats of reaction (isolated molecules, 298.15 K, ±3 kJ/mol)

reaction: type, heat of reaction (kJ/mol)
- O=Cc1c(Cl)cccc1C1CC1 + ClCl (chlorine) -> O=Cc1c(Cl)cccc1C1(Cl)CC1 + Cl (hydrogen chloride): chlorination of a saturated carbon, -112
- O=Cc1c(Cl)cccc1C1CC1 + CO (methanol) -> COC(O)c1c(Cl)cccc1C1CC1: addition of methanol to the carbonyl group, -42
- O=Cc1c(Cl)cccc1C1CC1 + [H][H] (hydrogen) -> CC(C)c1cccc(Cl)c1C=O: opening of the three-membered ring with hydrogen, -153
- O=Cc1c(Cl)cccc1C1CC1 + [H][H] (hydrogen) -> CCCc1cccc(Cl)c1C=O: opening of the three-membered ring with hydrogen, -155